Proton affinities (computed, gas phase, 298.15 K, from a machine-learned potential, ±0.4 kcal/mol)

ClC1CSCS1

| ion formed | atom | proton affinity (kcal/mol) |
| --- | --- | --- |
| ClC1C[SH+]CS1 | S | 193.7 |
| ClC1CSC[SH+]1 | S | 189.6 |

CCN=CCCN

| ion formed | atom | proton affinity (kcal/mol) |
| --- | --- | --- |
| CC[NH+]=CCCN | N | 235.7 |
| CCN=CCC[NH3+] | N | 232.3 |